**Computed geometry and vibrations (gas phase, Å, at the energy minimum)**

CC(=O)[C@H]1C[C@H]2[C@H]1CC[C@H]2S(C)(=O)=O, C10H16O3S:

Vibrational wavenumbers, cm⁻¹: 53, 60, 73, 90, 112, 127, 156, 198, 202, 253, 277, 286, 337, 350, 389, 428, 474, 512, 540, 574, 598, 642, 675, 751, 772, 797, 817, 860, 893, 917, 930, 961, 970, 976, 982, 1020, 1029, 1051, 1071, 1104, 1129, 1152, 1171, 1181, 1199, 1200, 1206, 1246, 1260, 1271, 1284, 1308, 1325, 1334, 1350, 1362, 1370, 1394, 1424, 1436, 1462, 1464, 1474, 1480, 1485, 1491, 1511, 1762, 3040, 3042, 3050, 3061, 3074, 3075, 3078, 3084, 3090, 3112, 3114, 3134, 3153, 3163, 3168, 3174
Zero-point energy: 158.2 kcal/mol
Entropy at 298.15 K (vibrations below 60 cm^-1 counted as 60): 498.6 J/(mol K)
Rotational constants (GHz): 1.420, 0.374, 0.342

30
CC(=O)[C@H]1C[C@H]2[C@H]1CC[C@H]2S(C)(=O)=O C10H16O3S
C -1.74 0.58 -0.28
H 3.55 1.62 -2.27
H -2.43 0.50 -1.11
C 1.18 -1.78 0.56
S 2.50 -0.19 -1.28
O 1.56 -0.37 -2.36
C -3.72 -0.11 1.16
H -0.58 2.50 0.01
H -3.48 -1.15 0.94
O 3.66 -1.04 -1.21
H -0.44 -0.83 -1.23
C -0.51 1.52 -0.45
C -0.38 -1.80 0.66
H 0.08 0.60 1.36
H -0.78 -2.75 0.31
O -2.14 1.52 1.88
H 1.50 -2.42 -0.26
H -4.48 0.20 0.44
H 1.66 -2.15 1.46
C -0.69 -0.59 -0.20
C 3.04 1.49 -1.32
H 2.36 0.05 1.00
C 1.63 -0.30 0.27
C -2.50 0.75 1.01
H -4.12 -0.03 2.17
H -0.24 1.59 -1.50
H 2.17 2.14 -1.25
C 0.30 0.43 0.31
H -0.70 -1.65 1.70
H 3.73 1.66 -0.49

CC(=O)[C@H]1C[C@H]2C[C@H](C(N)=O)C[C@@H]2[C@@H]([N+](=O)[O-])C1, C12H18N2O4:

Vibrational wavenumbers, cm⁻¹: 16, 29, 33, 45, 65, 89, 113, 128, 130, 168, 216, 228, 244, 281, 288, 294, 339, 360, 367, 429, 450, 481, 526, 566, 570, 580, 609, 639, 687, 733, 749, 764, 787, 840, 856, 877, 903, 945, 948, 966, 977, 988, 1004, 1038, 1044, 1080, 1093, 1104, 1118, 1134, 1144, 1164, 1168, 1187, 1203, 1224, 1267, 1274, 1277, 1292, 1303, 1311, 1314, 1329, 1350, 1354, 1355, 1373, 1389, 1401, 1408, 1416, 1420, 1427, 1476, 1484, 1486, 1492, 1500, 1502, 1608, 1629, 1762, 1769, 3002, 3005, 3020, 3033, 3043, 3046, 3047, 3063, 3071, 3086, 3096, 3112, 3118, 3119, 3124, 3162, 3606, 3746
Zero-point energy: 189.4 kcal/mol
Entropy at 298.15 K (vibrations below 60 cm^-1 counted as 60): 569.7 J/(mol K)
Rotational constants (GHz): 0.558, 0.277, 0.202

36
CC(=O)[C@H]1C[C@H]2C[C@H](C(N)=O)C[C@@H]2[C@@H]([N+](=O)[O-])C1 C12H18N2O4
C 1.10 1.16 -0.30
H 0.80 -1.18 1.06
C -1.11 -2.44 -2.48
H -1.34 -4.46 -2.10
H 0.85 -0.79 -2.62
C -0.09 -2.32 -1.37
H -0.62 1.83 2.65
H 2.50 3.74 -0.45
O -2.42 -0.74 3.15
C -0.13 -0.86 0.57
H -0.80 -2.95 0.63
O 1.54 3.38 2.31
C -0.06 1.20 1.96
H 0.85 4.30 -0.67
H 0.50 -3.24 -1.33
H -0.69 0.32 -1.12
C 1.21 3.21 1.16
N -1.60 -3.69 -2.69
O -0.37 -1.42 3.32
O -1.51 -1.48 -3.12
N -1.26 -0.79 2.77
H -0.53 2.43 0.25
H 1.33 1.75 -1.18
C 1.64 4.16 0.07
H 2.05 0.81 0.13
H 1.84 -1.34 -1.26
C 0.83 -1.10 -1.58
C 0.24 -0.04 -0.66
H 1.92 5.11 0.52
H -1.88 -1.84 -0.21
H -1.86 0.30 1.13
C -0.83 -2.08 -0.02
C -0.90 -0.00 1.54
H -2.38 -3.80 -3.31
C 0.36 2.02 0.74
H 0.82 0.85 2.49

CC(=O)[C@H]1C[C@H]2C[C@H](N(N)C(F)(F)F)C[C@@H]2N1, C10H16F3N3O:

Vibrational wavenumbers, cm⁻¹: 26, 39, 52, 61, 71, 95, 114, 172, 237, 248, 268, 276, 291, 328, 344, 351, 366, 433, 442, 506, 538, 563, 582, 591, 609, 651, 653, 672, 680, 771, 786, 848, 874, 902, 919, 952, 953, 964, 981, 997, 1020, 1047, 1060, 1085, 1114, 1136, 1139, 1153, 1157, 1178, 1198, 1222, 1236, 1239, 1265, 1276, 1288, 1300, 1313, 1314, 1324, 1334, 1347, 1350, 1382, 1397, 1408, 1416, 1425, 1467, 1475, 1486, 1490, 1499, 1502, 1680, 1768, 2925, 3018, 3027, 3039, 3046, 3056, 3064, 3109, 3114, 3116, 3125, 3134, 3164, 3462, 3515, 3588
Zero-point energy: 170.4 kcal/mol
Entropy at 298.15 K (vibrations below 60 cm^-1 counted as 60): 538.0 J/(mol K)
Rotational constants (GHz): 1.459, 0.190, 0.183

33
CC(=O)[C@H]1C[C@H]2C[C@H](N(N)C(F)(F)F)C[C@@H]2N1 C10H16F3N3O
H 2.96 -1.23 3.39
C -0.07 -0.84 -0.16
H -0.58 0.89 0.93
N -0.46 -1.64 0.99
O 1.51 -3.41 1.72
N -1.99 2.44 -1.16
H -1.29 -1.14 -1.98
C 0.33 0.48 0.47
C 0.50 -1.28 2.05
H 1.82 -2.05 4.45
H 2.23 -0.26 1.15
H -1.99 -0.10 -0.73
H 0.58 2.40 -0.56
H -0.04 -1.05 2.98
F -2.92 0.80 -3.28
C 0.69 1.33 -0.73
C 1.48 -2.39 2.37
H -2.88 1.94 -1.12
N -1.20 1.96 -2.23
C 2.41 -2.16 3.53
H -2.19 3.41 -1.34
H 1.41 0.71 2.38
H 3.09 -2.99 3.63
H 1.70 1.13 -1.07
H -0.36 -2.63 0.80
F -2.55 2.86 -3.79
C -0.33 0.85 -1.82
F -1.15 1.33 -4.40
C -1.94 1.73 -3.41
C -1.06 -0.39 -1.22
C 1.26 0.00 1.57
H 0.21 0.55 -2.71
H 0.81 -1.25 -0.67

CC(=O)[C@H]1C[C@@H]2C[C@H](N(N)C(F)(F)F)C[C@H]2N1, C10H16F3N3O:

Vibrational wavenumbers, cm⁻¹: 29, 47, 64, 68, 81, 106, 122, 173, 237, 248, 264, 281, 300, 319, 339, 347, 364, 431, 442, 508, 529, 566, 588, 602, 616, 642, 659, 685, 712, 768, 784, 837, 870, 894, 922, 942, 956, 967, 976, 998, 1025, 1032, 1049, 1088, 1121, 1134, 1141, 1154, 1162, 1173, 1200, 1209, 1238, 1247, 1250, 1275, 1289, 1298, 1311, 1313, 1320, 1332, 1347, 1350, 1381, 1395, 1411, 1418, 1424, 1472, 1483, 1487, 1496, 1502, 1504, 1681, 1771, 2994, 3010, 3043, 3046, 3052, 3057, 3066, 3106, 3111, 3117, 3123, 3129, 3164, 3461, 3463, 3589
Zero-point energy: 170.5 kcal/mol
Entropy at 298.15 K (vibrations below 60 cm^-1 counted as 60): 534.0 J/(mol K)
Rotational constants (GHz): 1.458, 0.190, 0.186

33
CC(=O)[C@H]1C[C@@H]2C[C@H](N(N)C(F)(F)F)C[C@H]2N1 C10H16F3N3O
H 0.08 -1.25 -2.07
H -0.12 1.09 -1.17
O 1.17 -0.31 -3.67
C 1.91 -0.70 -1.44
C -1.63 0.62 0.99
N -1.27 -0.58 3.03
F -3.92 -0.92 2.05
H 2.29 1.48 -1.09
H -2.00 -0.56 -0.81
H 0.30 1.08 1.86
H -1.26 -0.36 4.02
H 4.06 -0.94 -3.43
C 0.02 -0.73 -0.11
F -4.13 1.22 2.03
H 2.75 -1.32 -1.13
H -2.38 1.26 0.54
C 3.51 -0.01 -3.32
H 3.50 0.51 -4.28
H -1.68 -1.50 2.91
N -2.05 0.41 2.38
H -1.87 -1.56 0.63
H 2.45 0.47 0.35
C -0.26 1.34 0.96
H -0.38 2.42 0.93
C 2.10 -0.34 -2.90
N 0.64 -1.42 -1.24
C 1.87 0.62 -0.57
H 0.50 -1.09 0.81
C 0.39 0.73 -0.27
C -3.43 0.23 2.58
C -1.47 -0.68 0.13
F -3.71 0.19 3.88
H 4.02 0.59 -2.57

CC(=O)[C@@H]1C[C@H]2C[C@](O)(NC(=O)c3cc(C(N)=O)sn3)C[C@@H]2C1, C15H19N3O4S:

Vibrational wavenumbers, cm⁻¹: 10, 19, 29, 37, 46, 53, 67, 95, 114, 123, 138, 148, 167, 182, 209, 236, 243, 272, 286, 311, 350, 362, 375, 403, 441, 458, 471, 498, 510, 519, 530, 560, 564, 582, 597, 612, 627, 636, 652, 680, 736, 755, 756, 787, 795, 833, 844, 878, 878, 884, 910, 918, 960, 962, 972, 998, 1015, 1018, 1057, 1072, 1076, 1080, 1105, 1124, 1128, 1137, 1153, 1165, 1173, 1181, 1202, 1253, 1261, 1264, 1275, 1287, 1294, 1310, 1324, 1327, 1359, 1368, 1375, 1397, 1399, 1406, 1414, 1437, 1449, 1473, 1486, 1488, 1489, 1495, 1502, 1555, 1574, 1631, 1714, 1752, 1770, 2995, 3009, 3032, 3042, 3048, 3050, 3062, 3063, 3107, 3113, 3116, 3125, 3128, 3162, 3236, 3612, 3612, 3723, 3752
Zero-point energy: 211.4 kcal/mol
Entropy at 298.15 K (vibrations below 60 cm^-1 counted as 60): 658.6 J/(mol K)
Rotational constants (GHz): 0.576, 0.082, 0.078

42
CC(=O)[C@@H]1C[C@H]2C[C@](O)(NC(=O)c3cc(C(N)=O)sn3)C[C@@H]2C1 C15H19N3O4S
H -0.44 6.87 -2.41
O 1.00 2.86 0.11
H 1.48 -6.67 -0.49
C -1.24 3.36 -0.46
H 1.99 -1.65 1.69
C 1.38 -1.67 0.77
C -0.98 4.60 -1.08
C -0.17 2.50 0.13
C 0.05 -3.38 1.72
C 1.17 -5.84 -1.13
H 2.21 0.29 0.15
H 0.49 -3.37 2.72
H -0.65 -2.00 0.26
H -1.54 8.02 -3.09
H 1.74 -4.69 1.23
H 0.78 -0.27 -0.74
O -3.59 6.72 -2.51
C 1.76 -2.90 -0.04
H 0.62 -6.22 -1.98
C -0.05 -1.97 1.18
C -2.44 6.42 -2.25
O 1.09 1.08 2.28
N -1.37 7.18 -2.56
S -3.44 4.10 -1.15
C 0.30 -4.91 -0.31
H 1.37 -2.80 -1.06
C 1.27 -0.26 0.23
O -0.90 -4.84 -0.50
N -0.59 1.34 0.67
N -2.51 2.97 -0.43
H 1.53 1.81 1.82
H -1.58 1.17 0.69
H -0.90 -3.91 1.76
C -0.43 -0.74 1.99
C 1.01 -4.06 0.71
H 0.01 5.02 -1.16
H 2.83 -3.08 -0.11
H -1.50 -0.54 2.04
C -2.15 5.15 -1.53
H 2.07 -5.33 -1.46
C 0.34 0.41 1.29
H -0.04 -0.81 3.01